**Tautomers, calculated (gas phase, 298.15 K, ±0.4 kcal/mol)**

tautomer A	tautomer B	ΔH (A to B) (kcal/mol)	ΔG (A to B) (kcal/mol)
CC(O)=CN[N+](=O)[O-]	CC(=O)CN[N+](=O)[O-]	-8.5	-8.8
C=C(O)CN[N+](=O)[O-]	CC(=O)CN[N+](=O)[O-]	-11.8	-12.3
C=COC(O)=CCF	C=COC(=O)CCF	-24.3	-24.4
OC(=S)COC(F)(F)F	O=C(S)COC(F)(F)F	-4.9	-5.4
OC(S)=COC(F)(F)F	O=C(S)COC(F)(F)F	-15.6	-15.4
C=NOC(O)=CO	C=NOC(=O)CO	-22.1	-21.8
C=NOC(O)C=O	C=NOC(=O)CO	-12.4	-12.4
C=NOC(O)=CC=O	C=NOC(=O)CC=O	-2.8	-4.0
C=NOC(=O)C=CO	C=NOC(=O)CC=O	3.4	2.5
N#CC1C=C(O)N(O)C1	N#CC1CC(=O)N(O)C1	-20.5	-20.7
CC(O)=CC(O)=CCl	CC(=O)C=C(O)CCl	-13.2	-13.6
CC(=O)CC(O)=CCl	CC(=O)C=C(O)CCl	-10.1	-9.8
C=C(O)CC(=O)CCl	CC(=O)C=C(O)CCl	-14.7	-14.7
C=C(O)C=C(O)CCl	CC(=O)C=C(O)CCl	-18.0	-18.3
CC(O)=CN1C=CCC1	CC(=O)CN1C=CCC1	-5.2	-5.8
C=C(O)CN1C=CCC1	CC(=O)CN1C=CCC1	-8.7	-9.7